Computed effects of one substituent (isolated molecules, 298.15 K, from a machine-learned potential, ±0.02 eV):

Bond dissociation enthalpy

substituent	molecule	product	bond dissociation enthalpy (eV)
vinyl	C=CCNS(=O)(=O)c1cccc(F)c1	[CH2]C=C + [NH]S(=O)(=O)c1cccc(F)c1	3.263
ethynyl	C#CCNS(=O)(=O)c1cccc(F)c1	C#C[CH2] + [NH]S(=O)(=O)c1cccc(F)c1	3.320
phenyl	O=S(=O)(NCc1ccccc1)c1cccc(F)c1	[NH]S(=O)(=O)c1cccc(F)c1 + [CH2]c1ccccc1	3.411
cyano	N#CCNS(=O)(=O)c1cccc(F)c1	[CH2]C#N + [NH]S(=O)(=O)c1cccc(F)c1	3.411
formyl	O=CCNS(=O)(=O)c1cccc(F)c1	[CH2]C=O + [NH]S(=O)(=O)c1cccc(F)c1	3.549
methylthio	CSCNS(=O)(=O)c1cccc(F)c1	[CH2]SC + [NH]S(=O)(=O)c1cccc(F)c1	3.580
mercapto	O=S(=O)(NCS)c1cccc(F)c1	[NH]S(=O)(=O)c1cccc(F)c1 + [CH2]S	3.585
dimethylamino	CN(C)CNS(=O)(=O)c1cccc(F)c1	[CH2]N(C)C + [NH]S(=O)(=O)c1cccc(F)c1	3.656
acetyl	CC(=O)CNS(=O)(=O)c1cccc(F)c1	[CH2]C(C)=O + [NH]S(=O)(=O)c1cccc(F)c1	3.699
carboxy	O=C(O)CNS(=O)(=O)c1cccc(F)c1	[CH2]C(=O)O + [NH]S(=O)(=O)c1cccc(F)c1	3.706
amino	NCNS(=O)(=O)c1cccc(F)c1	[CH2]N + [NH]S(=O)(=O)c1cccc(F)c1	3.709
methoxycarbonyl	COC(=O)CNS(=O)(=O)c1cccc(F)c1	[CH2]C(=O)OC + [NH]S(=O)(=O)c1cccc(F)c1	3.750
carbamoyl	NC(=O)CNS(=O)(=O)c1cccc(F)c1	[CH2]C(N)=O + [NH]S(=O)(=O)c1cccc(F)c1	3.776
cyclopropyl	O=S(=O)(NCC1CC1)c1cccc(F)c1	[NH]S(=O)(=O)c1cccc(F)c1 + [CH2]C1CC1	3.822
acetamido	CC(=O)NCNS(=O)(=O)c1cccc(F)c1	[CH2]NC(C)=O + [NH]S(=O)(=O)c1cccc(F)c1	3.838
chloro	O=S(=O)(NCCl)c1cccc(F)c1	[NH]S(=O)(=O)c1cccc(F)c1 + [CH2]Cl	3.851
H	CNS(=O)(=O)c1cccc(F)c1	[CH3] + [NH]S(=O)(=O)c1cccc(F)c1	3.853
trifluoromethyl	O=S(=O)(NCC(F)(F)F)c1cccc(F)c1	[NH]S(=O)(=O)c1cccc(F)c1 + [CH2]C(F)(F)F	3.880
methyl	CCNS(=O)(=O)c1cccc(F)c1	[CH2]C + [NH]S(=O)(=O)c1cccc(F)c1	3.896
bromo	O=S(=O)(NCBr)c1cccc(F)c1	[NH]S(=O)(=O)c1cccc(F)c1 + [CH2]Br	3.901
ethyl	CCCNS(=O)(=O)c1cccc(F)c1	[CH2]CC + [NH]S(=O)(=O)c1cccc(F)c1	3.914
methoxy	COCNS(=O)(=O)c1cccc(F)c1	[CH2]OC + [NH]S(=O)(=O)c1cccc(F)c1	3.917
nitro	O=[N+]([O-])CNS(=O)(=O)c1cccc(F)c1	[CH2][N+](=O)[O-] + [NH]S(=O)(=O)c1cccc(F)c1	3.928
isopropyl	CC(C)CNS(=O)(=O)c1cccc(F)c1	[CH2]C(C)C + [NH]S(=O)(=O)c1cccc(F)c1	3.932
methylsulfonyl	CS(=O)(=O)CNS(=O)(=O)c1cccc(F)c1	[CH2]S(C)(=O)=O + [NH]S(=O)(=O)c1cccc(F)c1	3.963
tert-butyl	CC(C)(C)CNS(=O)(=O)c1cccc(F)c1	[CH2]C(C)(C)C + [NH]S(=O)(=O)c1cccc(F)c1	3.967
hydroxymethyl	O=S(=O)(NCCO)c1cccc(F)c1	[NH]S(=O)(=O)c1cccc(F)c1 + [CH2]CO	3.979
hydroxy	O=S(=O)(NCO)c1cccc(F)c1	[NH]S(=O)(=O)c1cccc(F)c1 + [CH2]O	3.999
aminomethyl	NCCNS(=O)(=O)c1cccc(F)c1	[CH2]CN + [NH]S(=O)(=O)c1cccc(F)c1	4.028
acetoxy	CC(=O)OCNS(=O)(=O)c1cccc(F)c1	[CH2]OC(C)=O + [NH]S(=O)(=O)c1cccc(F)c1	4.106
fluoro	O=S(=O)(NCF)c1cccc(F)c1	[NH]S(=O)(=O)c1cccc(F)c1 + [CH2]F	4.135

Hydrolysis of the C(=O)-N bond with O

substituent	molecule	product	reaction enthalpy (eV)
fluoro	N#CCOC(=O)NCF	N#CCOC(=O)O + NCF	0.216
bromo	N#CCOC(=O)NCBr	N#CCOC(=O)O + NCBr	0.222
chloro	N#CCOC(=O)NCCl	N#CCOC(=O)O + NCCl	0.227
cyano	N#CCNC(=O)OCC#N	N#CCN + N#CCOC(=O)O	0.263
trifluoromethyl	N#CCOC(=O)NCC(F)(F)F	N#CCOC(=O)O + NCC(F)(F)F	0.292
nitro	N#CCOC(=O)NC[N+](=O)[O-]	N#CCOC(=O)O + NC[N+](=O)[O-]	0.300
ethynyl	C#CCNC(=O)OCC#N	C#CCN + N#CCOC(=O)O	0.343
methylsulfonyl	CS(=O)(=O)CNC(=O)OCC#N	CS(=O)(=O)CN + N#CCOC(=O)O	0.369
methoxy	COCNC(=O)OCC#N	COCN + N#CCOC(=O)O	0.375
acetoxy	CC(=O)OCNC(=O)OCC#N	CC(=O)OCN + N#CCOC(=O)O	0.376
mercapto	N#CCOC(=O)NCS	N#CCOC(=O)O + NCS	0.381
carboxy	N#CCOC(=O)NCC(=O)O	N#CCOC(=O)O + NCC(=O)O	0.381
methoxycarbonyl	COC(=O)CNC(=O)OCC#N	COC(=O)CN + N#CCOC(=O)O	0.405
hydroxy	N#CCOC(=O)NCO	N#CCOC(=O)O + NCO	0.408
hydroxymethyl	N#CCOC(=O)NCCO	N#CCOC(=O)O + NCCO	0.411
formyl	N#CCOC(=O)NCC=O	N#CCOC(=O)O + NCC=O	0.414
methylthio	CSCNC(=O)OCC#N	CSCN + N#CCOC(=O)O	0.424
vinyl	C=CCNC(=O)OCC#N	C=CCN + N#CCOC(=O)O	0.429
acetyl	CC(=O)CNC(=O)OCC#N	CC(=O)CN + N#CCOC(=O)O	0.450
H	CNC(=O)OCC#N	CN + N#CCOC(=O)O	0.452
dimethylamino	CN(C)CNC(=O)OCC#N	CN(C)CN + N#CCOC(=O)O	0.456
phenyl	N#CCOC(=O)NCc1ccccc1	N#CCOC(=O)O + NCc1ccccc1	0.461
cyclopropyl	N#CCOC(=O)NCC1CC1	N#CCOC(=O)O + NCC1CC1	0.462
amino	N#CCOC(=O)NCN	N#CCOC(=O)O + NCN	0.464
methyl	CCNC(=O)OCC#N	CCN + N#CCOC(=O)O	0.468
ethyl	CCCNC(=O)OCC#N	CCCN + N#CCOC(=O)O	0.475
isopropyl	CC(C)CNC(=O)OCC#N	CC(C)CN + N#CCOC(=O)O	0.494
aminomethyl	N#CCOC(=O)NCCN	N#CCOC(=O)O + NCCN	0.500
tert-butyl	CC(C)(C)CNC(=O)OCC#N	CC(C)(C)CN + N#CCOC(=O)O	0.505
benzyl	N#CCOC(=O)NCCc1ccccc1	N#CCOC(=O)O + NCCc1ccccc1	0.513

Proton affinity

substituent	molecule	product	proton affinity (eV)
nitro	COC(=O)c1csc([N+](=O)[O-])n1	COC(=O)c1csc([N+](=O)[O-])[nH+]1	8.796
cyano	COC(=O)c1csc(C#N)n1	COC(=O)c1csc(C#N)[nH+]1	8.873
fluoro	COC(=O)c1csc(F)n1	COC(=O)c1csc(F)[nH+]1	9.019
trifluoromethyl	COC(=O)c1csc(C(F)(F)F)n1	COC(=O)c1csc(C(F)(F)F)[nH+]1	9.036
methylsulfonyl	COC(=O)c1csc(S(C)(=O)=O)n1	COC(=O)c1csc(S(C)(=O)=O)[nH+]1	9.133
formyl	COC(=O)c1csc(C=O)n1	COC(=O)c1csc(C=O)[nH+]1	9.134
chloro	COC(=O)c1csc(Cl)n1	COC(=O)c1csc(Cl)[nH+]1	9.230
carbamoyl	COC(=O)c1csc(C(N)=O)n1	COC(=O)c1csc(C(N)=O)[nH+]1	9.235
carboxy	COC(=O)c1csc(C(=O)O)n1	COC(=O)c1csc(C(=O)O)[nH+]1	9.252
bromo	COC(=O)c1csc(Br)n1	COC(=O)c1csc(Br)[nH+]1	9.287
acetyl	COC(=O)c1csc(C(C)=O)n1	COC(=O)c1csc(C(C)=O)[nH+]1	9.307
hydroxy	COC(=O)c1csc(O)n1	COC(=O)c1csc(O)[nH+]1	9.337
H	COC(=O)c1cscn1	COC(=O)c1csc[nH+]1	9.424
mercapto	COC(=O)c1csc(S)n1	COC(=O)c1csc(S)[nH+]1	9.461
ethynyl	C#Cc1nc(C(=O)OC)cs1	C#Cc1[nH+]c(C(=O)OC)cs1	9.484
methoxycarbonyl	COC(=O)c1csc(C(=O)OC)n1	COC(=O)c1csc(C(=O)OC)[nH+]1	9.490
methoxy	COC(=O)c1csc(OC)n1	COC(=O)c1csc(OC)[nH+]1	9.573
vinyl	C=Cc1nc(C(=O)OC)cs1	C=Cc1[nH+]c(C(=O)OC)cs1	9.626
acetoxy	COC(=O)c1csc(OC(C)=O)n1	COC(=O)c1csc(OC(C)=O)[nH+]1	9.634
methyl	COC(=O)c1csc(C)n1	COC(=O)c1csc(C)[nH+]1	9.636
hydroxymethyl	COC(=O)c1csc(CO)n1	COC(=O)c1csc(CO)[nH+]1	9.642
methylthio	COC(=O)c1csc(SC)n1	COC(=O)c1csc(SC)[nH+]1	9.650
acetamido	COC(=O)c1csc(NC(C)=O)n1	COC(=O)c1csc(NC(C)=O)[nH+]1	9.684
ethyl	CCc1nc(C(=O)OC)cs1	CCc1[nH+]c(C(=O)OC)cs1	9.696
cyclopropyl	COC(=O)c1csc(C2CC2)n1	COC(=O)c1csc(C2CC2)[nH+]1	9.724
amino	COC(=O)c1csc(N)n1	COC(=O)c1csc(N)[nH+]1	9.748
isopropyl	COC(=O)c1csc(C(C)C)n1	COC(=O)c1csc(C(C)C)[nH+]1	9.751
phenyl	COC(=O)c1csc(-c2ccccc2)n1	COC(=O)c1csc(-c2ccccc2)[nH+]1	9.755
tert-butyl	COC(=O)c1csc(C(C)(C)C)n1	COC(=O)c1csc(C(C)(C)C)[nH+]1	9.807
benzyl	COC(=O)c1csc(Cc2ccccc2)n1	COC(=O)c1csc(Cc2ccccc2)[nH+]1	9.838
aminomethyl	COC(=O)c1csc(CN)n1	COC(=O)c1csc(CN)[nH+]1	9.850
dimethylamino	COC(=O)c1csc(N(C)C)n1	COC(=O)c1csc(N(C)C)[nH+]1	10.037